Computed bond dissociation enthalpy by substituent (gas phase, 298.15 K, ±0.5 kcal/mol):

substituent,molecule,product,bond dissociation enthalpy (kcal/mol)
H,Cc1ccc(-c2ccccn2)cc1,Cc1ccc(-c2c[c]ccn2)cc1 + [H],111.9
carboxymethyl,Cc1ccc(-c2ncccc2CC(=O)O)cc1,Cc1ccc(-c2ncc[c]c2CC(=O)O)cc1 + [H],111.9
propynyl,CC#Cc1cccnc1-c1ccc(C)cc1,CC#Cc1[c]ccnc1-c1ccc(C)cc1 + [H],113.1
carboxy,Cc1ccc(-c2ncccc2C(=O)O)cc1,Cc1ccc(-c2ncc[c]c2C(=O)O)cc1 + [H],113.5
hydroxy,Cc1ccc(-c2ncccc2O)cc1,Cc1ccc(-c2ncc[c]c2O)cc1 + [H],114.2
fluoro,Cc1ccc(-c2ncccc2F)cc1,Cc1ccc(-c2ncc[c]c2F)cc1 + [H],114.6

substituent,molecule,product,bond dissociation enthalpy (kcal/mol)
dihydroxyboryl,CSC(=O)CCC(=O)B(O)O,CS[C]=O + [CH2]CC(=O)B(O)O,82.9
methylsulfonyl,CSC(=O)CCC(=O)S(C)(=O)=O,CS[C]=O + [CH2]CC(=O)S(C)(=O)=O,83.3
H,CSC(=O)CCC=O,CS[C]=O + [CH2]CC=O,83.5
nitro,CSC(=O)CCC(=O)[N+](=O)[O-],CS[C]=O + [CH2]CC(=O)[N+](=O)[O-],83.6
hydroxy,CSC(=O)CCC(=O)O,CS[C]=O + [CH2]CC(=O)O,83.6
4-methoxyphenyl,COc1ccc(C(=O)CCC(=O)SC)cc1,[CH2]CC(=O)c1ccc(OC)cc1 + CS[C]=O,84.1

substituent,molecule,product,bond dissociation enthalpy (kcal/mol)
4-nitrophenyl,O=[N+]([O-])c1ccc(-c2ccc(C(F)(F)F)o2)cc1,O=[N+]([O-])c1ccc(-c2[c]cc(C(F)(F)F)o2)cc1 + [H],120.3
methyl,Cc1ccc(C(F)(F)F)o1,Cc1[c]cc(C(F)(F)F)o1 + [H],120.5
vinyl,C=Cc1ccc(C(F)(F)F)o1,C=Cc1[c]cc(C(F)(F)F)o1 + [H],120.6
H,FC(F)(F)c1ccco1,FC(F)(F)c1c[c]co1 + [H],120.6
dimethylamino,CN(C)c1ccc(C(F)(F)F)o1,CN(C)c1[c]cc(C(F)(F)F)o1 + [H],120.9
mercapto,FC(F)(F)c1ccc(S)o1,FC(F)(F)c1c[c]c(S)o1 + [H],121.0
benzyl,FC(F)(F)c1ccc(Cc2ccccc2)o1,FC(F)(F)c1c[c]c(Cc2ccccc2)o1 + [H],121.0
ethynyl,C#Cc1ccc(C(F)(F)F)o1,C#Cc1[c]cc(C(F)(F)F)o1 + [H],121.1
amino,Nc1ccc(C(F)(F)F)o1,Nc1[c]cc(C(F)(F)F)o1 + [H],121.3
methoxy,COc1ccc(C(F)(F)F)o1,COc1[c]cc(C(F)(F)F)o1 + [H],121.4
methoxycarbonyl,COC(=O)c1ccc(C(F)(F)F)o1,COC(=O)c1[c]cc(C(F)(F)F)o1 + [H],121.7
phosphono,O=P(O)(O)c1ccc(C(F)(F)F)o1,O=P(O)(O)c1[c]cc(C(F)(F)F)o1 + [H],121.7
bromo,FC(F)(F)c1ccc(Br)o1,FC(F)(F)c1c[c]c(Br)o1 + [H],121.7
phenoxy,FC(F)(F)c1ccc(Oc2ccccc2)o1,FC(F)(F)c1c[c]c(Oc2ccccc2)o1 + [H],121.9
carbamoyl,NC(=O)c1ccc(C(F)(F)F)o1,NC(=O)c1[c]cc(C(F)(F)F)o1 + [H],122.0
acetamido,CC(=O)Nc1ccc(C(F)(F)F)o1,CC(=O)Nc1[c]cc(C(F)(F)F)o1 + [H],122.2
azido,[N-]=[N+]=Nc1ccc(C(F)(F)F)o1,[N-]=[N+]=Nc1[c]cc(C(F)(F)F)o1 + [H],122.2
methylsulfonyl,CS(=O)(=O)c1ccc(C(F)(F)F)o1,CS(=O)(=O)c1[c]cc(C(F)(F)F)o1 + [H],122.4
phosphonooxy,O=P(O)(O)Oc1ccc(C(F)(F)F)o1,O=P(O)(O)Oc1[c]cc(C(F)(F)F)o1 + [H],123.0